Bond lengths and angles (computed, isolated molecules, atoms numbered as in the SMILES, hydrogens last)

Nc1ccc(C(=O)C[SiH3])cc1:

| bond | length (Å) |
| --- | --- |
| N1-C2 | 1.387 |
| C2:C3 | 1.397 |
| C3:C4 | 1.386 |
| C4:C5 | 1.396 |
| C5-C6 | 1.486 |
| C6=O7 | 1.218 |
| C6-C8 | 1.506 |
| C8-Si9 | 1.882 |
| C5:C10 | 1.399 |
| C10:C11 | 1.381 |
| C11:C2 | 1.401 |

| angle | value (degrees) |
| --- | --- |
| N1-C2-C3 | 120.7 |
| N1-C2-C11 | 120.4 |
| C3-C2-C11 | 118.9 |
| C2-C3-C4 | 120.4 |
| C3-C4-C5 | 121.0 |
| C4-C5-C6 | 123.4 |
| C4-C5-C10 | 118.3 |
| C6-C5-C10 | 118.3 |
| C5-C6-O7 | 120.7 |
| C5-C6-C8 | 119.3 |
| O7-C6-C8 | 120.0 |
| C6-C8-Si9 | 112.1 |
| C5-C10-C11 | 121.1 |
| C10-C11-C2 | 120.4 |

CO[C@](O)(Cc1ccc([N+](=O)[O-])cc1)N(C)C:

| bond | length (Å) |
| --- | --- |
| C1-O2 | 1.424 |
| O2-C3 | 1.401 |
| C3-O4 | 1.401 |
| C3-C5 | 1.542 |
| C5-C6 | 1.501 |
| C6:C7 | 1.398 |
| C7:C8 | 1.386 |
| C8:C9 | 1.387 |
| C9-N10 | 1.468 |
| N10=O11 | 1.222 |
| N10-O12 | 1.222 |
| C9:C13 | 1.384 |
| C13:C14 | 1.390 |
| C3-N15 | 1.445 |
| N15-C16 | 1.452 |
| N15-C17 | 1.453 |
| C14:C6 | 1.397 |

| angle | value (degrees) |
| --- | --- |
| C1-O2-C3 | 114.7 |
| O2-C3-O4 | 111.4 |
| O2-C3-C5 | 104.9 |
| O2-C3-N15 | 110.0 |
| O4-C3-C5 | 111.0 |
| O4-C3-N15 | 105.4 |
| C5-C3-N15 | 114.3 |
| C3-C5-C6 | 113.0 |
| C5-C6-C7 | 120.8 |
| C5-C6-C14 | 120.4 |
| C7-C6-C14 | 118.8 |
| C6-C7-C8 | 120.9 |
| C7-C8-C9 | 118.6 |
| C8-C9-N10 | 118.9 |